Distorted molecules, calculated positions (Å) and forces (eV/Å, ±0.009). Atoms in the order of the SMILES, hydrogens last

OCCN1CCN=N1

Energy above the relaxed shape: 1.291 eV

Positions:
O1 2.613 1.092 -0.496
C2 2.039 -0.058 -1.111
C3 0.986 -0.773 -0.281
N4 -0.271 -0.050 -0.200
C5 -1.357 -0.752 0.623
C6 -2.231 0.523 0.936
N7 -1.271 1.637 0.774
N8 -0.152 1.206 0.167
H9 1.752 1.667 -0.260
H10 1.477 0.191 -2.102
H11 2.754 -0.679 -1.353
H12 0.714 -1.782 -0.812
H13 1.384 -0.868 0.736
H14 -0.959 -1.158 1.494
H15 -1.914 -1.491 0.092
H16 -2.973 0.641 0.146
H17 -2.680 0.610 1.849

Forces:
O1 -3.294 1.187 0.460
C2 -4.769 3.632 -0.702
C3 -0.023 -1.385 -0.772
N4 -0.807 -2.672 0.313
C5 -0.750 3.209 -1.178
C6 2.394 -0.801 -3.368
N7 3.267 -0.370 -1.100
N8 -4.359 2.195 2.083
H9 2.864 -1.652 -0.609
H10 1.038 -0.042 1.351
H11 3.820 -3.133 -0.993
H12 0.776 1.678 1.290
H13 -0.045 -0.641 -0.041
H14 1.044 -0.774 1.561
H15 -0.005 -0.375 -0.661
H16 -0.153 0.016 -0.008
H17 -0.996 -0.071 2.373

O=C([SiH3])CF

Energy above the relaxed shape: 5.437 eV

Positions:
O1 -1.080 -1.421 1.036
C2 -0.297 -0.645 0.130
Si3 0.579 0.896 1.333
C4 -0.125 -0.958 -1.284
F5 0.518 0.320 -1.758
H6 1.844 0.797 0.932
H7 -0.069 2.043 0.624
H8 0.036 0.672 2.485
H9 0.236 -1.659 -1.560
H10 -1.244 -0.636 -1.959

Forces:
O1 3.859 3.551 -5.462
C2 -3.114 -2.780 7.923
Si3 -3.367 -0.347 -6.779
C4 -11.626 19.955 2.980
F5 0.340 -2.218 0.276
H6 3.681 -0.116 -0.254
H7 0.355 0.047 0.535
H8 -1.444 -0.891 4.564
H9 8.411 -15.301 -6.124
H10 2.905 -1.900 2.342